# Computed heats of reaction (isolated molecules, 298.15 K, machine-learned potential, ±3 kJ/mol)

reaction: reaction enthalpy (kJ/mol) | Gibbs energy of reaction (kJ/mol)
CC(C)N=CC=CP(C)C + hydrogen chloride (Cl) → CC(C)N=CC(Cl)CP(C)C: -46.8 | -1.2
CC(C)N=CC=CP(C)C + water (O) → CC(C)N=CCC(O)P(C)C: -25.7 | 24.0
CC(C)N=CC=CP(C)C + hydrogen ([H][H]) → CC(C)NCC=CP(C)C: -64.8 | -29.5
CC(C)N=CC=CP(C)C + hydrogen bromide (Br) → CC(C)N=CCC(Br)P(C)C: -56.4 | -9.7
CC(C)N=CC=CP(C)C + water (O) → CC(C)N=CC(O)CP(C)C: -37.1 | 11.7
CC(C)N=CC=CP(C)C + methane (C) → C=CP(C)C + CC=NC(C)C: 34.3 | 23.0
CC(C)N=CC=CP(C)C + chlorine (ClCl) → CC(CCl)N=CC=CP(C)C + hydrogen chloride (Cl): -118.2 | -115.8
CC(C)N=CC=CP(C)C + methane (C) → C=NC(C)C + CC=CP(C)C: 45.1 | 34.0
CCC=CC=N + hydrogen ([H][H]) → CCC=CCN: -77.7 | -44.3
CCC=CC=N + bromine (BrBr) → CCC(Br)C(Br)C=N: -102.5 | -54.9
CCC=CC=N + hydrogen chloride (Cl) → CCC(Cl)CC=N: -50.8 | -8.0
CCC=CC=N + water (O) → CCC(O)CC=N: -42.5 | 6.0
CCC=CC=N + hydrogen ([H][H]) → CCCCC=N: -103.0 | -69.4
CCC=CC=N + hydrogen bromide (Br) → CCC(Br)CC=N: -57.0 | -12.8
CCC=CC=N + hydrogen bromide (Br) → CCCC(Br)C=N: -53.8 | -11.2
CCC=CC=N + methane (C) → C=N + CC=CCC: 48.2 | 39.1
CCN=CC=CC(F)(F)F + hydrogen ([H][H]) → CCNCC=CC(F)(F)F: -75.7 | -38.0
CCN=CC=CC(F)(F)F + hydrogen chloride (Cl) → CCN=CCC(Cl)C(F)(F)F: -42.1 | 3.5
CCN=CC=CC(F)(F)F + hydrogen bromide (Br) → CCN=CCC(Br)C(F)(F)F: -54.7 | -7.3
CCN=CC=CC(F)(F)F + chlorine (ClCl) → FC(F)(F)C=CC=NCCCl + hydrogen chloride (Cl): -118.3 | -114.2
CCN=CC=CC(F)(F)F + chlorine (ClCl) → CC(Cl)N=CC=CC(F)(F)F + hydrogen chloride (Cl): -137.5 | -133.6
CCN=CC=CC(F)(F)F + 1,3-butadiene (C=CC=C) → CCN=CC1CC=CCC1C(F)(F)F: -161.7 | -97.7
CCN=CC=CC(F)(F)F + hydrogen ([H][H]) → CCN=CCCC(F)(F)F: -128.7 | -91.7
CCN=CC=CC(F)(F)F + methane (C) → C=NCC + CC=CC(F)(F)F: 37.5 | 28.4